Deprotonation enthalpies (calculated, isolated molecules, 298.15 K, machine-learned potential, ±1.9 kJ/mol):

COCC(=O)OCBr:

ion formed,atom,deprotonation enthalpy (kJ/mol)
CO[CH-]C(=O)OCBr,C,1494.7

Oc1ccccc1S:

ion formed,atom,deprotonation enthalpy (kJ/mol)
Oc1ccccc1[S-],S,1378.5
[O-]c1ccccc1S,O,1423.6

NC(=O)CC(=O)Br:

ion formed,atom,deprotonation enthalpy (kJ/mol)
NC(=O)[CH-]C(=O)Br,C,1357.8
[NH-]C(=O)CC(=O)Br,N,1453.8

C#CCC1CN1:

ion formed,atom,deprotonation enthalpy (kJ/mol)
[C-]#CCC1CN1,C,1559.3
C#CCC1C[N-]1,N,1603.6